Calculated conformers (isolated molecules, atoms numbered as in the SMILES, hydrogens last, ±0.1 kcal/mol):

C#C[C@]1(C(F)(F)C=O)C[C@@](C)(S)CN[C@@H]1SC

conformer,shape,relative energy (kcal/mol)
1,C2-C3-C4-F5 173°; C3-C4-C7-O8 -86°; C9-C10-S12-H25 57°; N14-C15-S16-C17 109°; C2 on C3 axial; C4 on C3 equatorial; C11 on C10 axial; S12 on C10 equatorial; S16 on C15 equatorial,0.00
2,C2-C3-C4-F5 -66°; C3-C4-C7-O8 137°; C9-C10-S12-H25 58°; N14-C15-S16-C17 -36°; C2 on C3 axial; C4 on C3 equatorial; C11 on C10 axial; S12 on C10 equatorial; S16 on C15 equatorial,0.33
3,C2-C3-C4-F5 56°; C3-C4-C7-O8 -103°; C9-C10-S12-H25 56°; N14-C15-S16-C17 136°; C2 on C3 axial; C4 on C3 equatorial; C11 on C10 axial; S12 on C10 equatorial; S16 on C15 equatorial,0.79
4,C2-C3-C4-F5 57°; C3-C4-C7-O8 -101°; C9-C10-S12-H25 -171°; N14-C15-S16-C17 136°; C2 on C3 axial; C4 on C3 equatorial; C11 on C10 axial; S12 on C10 equatorial; S16 on C15 equatorial,1.43
5,C2-C3-C4-F5 55°; C3-C4-C7-O8 98°; C9-C10-S12-H25 -171°; N14-C15-S16-C17 137°; C2 on C3 axial; C4 on C3 equatorial; C11 on C10 axial; S12 on C10 equatorial; S16 on C15 equatorial,2.92

C#C[C@]1(C(F)(F)F)CC[C@H](CN)[C@H](C(F)F)[C@H]1NN

conformer,shape,relative energy (kcal/mol)
1,C2-C3-C4-F5 -169°; C9-C10-C11-N12 174°; C10-C11-N12-H28 -53°; C10-C13-C14-F15 -170°; C13-C17-N18-N19 -74°; C2 on C3 axial; C4 on C3 equatorial; C11 on C10 equatorial; C14 on C13 axial; N18 on C17 axial,0.00
2,C2-C3-C4-F5 171°; C9-C10-C11-N12 -70°; C10-C11-N12-H28 -88°; C10-C13-C14-F15 51°; C13-C17-N18-N19 -90°; C2 on C3 equatorial; C4 on C3 axial; C11 on C10 axial; C14 on C13 equatorial; N18 on C17 equatorial,1.64
3,C2-C3-C4-F5 -64°; C9-C10-C11-N12 58°; C10-C11-N12-H28 -78°; C10-C13-C14-F15 159°; C13-C17-N18-N19 -83°; C2 on C3 equatorial; C4 on C3 axial; C11 on C10 axial; C14 on C13 equatorial; N18 on C17 equatorial,2.63
4,C2-C3-C4-F5 171°; C9-C10-C11-N12 54°; C10-C11-N12-H28 -177°; C10-C13-C14-F15 38°; C13-C17-N18-N19 -165°; C2 on C3 equatorial; C4 on C3 axial; C11 on C10 axial; C14 on C13 equatorial; N18 on C17 equatorial,2.80
5,C2-C3-C4-F5 -54°; C9-C10-C11-N12 -49°; C10-C11-N12-H28 -68°; C10-C13-C14-F15 -169°; C13-C17-N18-N19 -139°; C2 on C3 axial; C4 on C3 equatorial; C11 on C10 equatorial; C14 on C13 axial; N18 on C17 axial,3.16

C#C[C@]1(C(F)(F)F)CC[C@H](CN)[C@@H](C(F)F)[C@H]1NN

conformer,shape,relative energy (kcal/mol)
1,C2-C3-C4-F5 68°; C9-C10-C11-N12 171°; C10-C11-N12-H28 -175°; C10-C13-C14-F15 170°; C13-C17-N18-N19 -138°; C2 on C3 axial; C4 on C3 equatorial; C11 on C10 equatorial; C14 on C13 equatorial; N18 on C17 axial,0.00
2,C2-C3-C4-F5 -173°; C9-C10-C11-N12 170°; C10-C11-N12-H28 -59°; C10-C13-C14-F15 54°; C13-C17-N18-N19 -141°; C2 on C3 axial; C4 on C3 equatorial; C11 on C10 equatorial; C14 on C13 equatorial; N18 on C17 axial,0.83
3,C2-C3-C4-F5 -171°; C9-C10-C11-N12 -64°; C10-C11-N12-H28 -80°; C10-C13-C14-F15 51°; C13-C17-N18-N19 -140°; C2 on C3 axial; C4 on C3 equatorial; C11 on C10 equatorial; C14 on C13 equatorial; N18 on C17 axial,0.85
4,C2-C3-C4-F5 65°; C9-C10-C11-N12 57°; C10-C11-N12-H28 166°; C10-C13-C14-F15 51°; C13-C17-N18-N19 -142°; C2 on C3 axial; C4 on C3 equatorial; C11 on C10 equatorial; C14 on C13 equatorial; N18 on C17 axial,1.51
5,C2-C3-C4-F5 -54°; C9-C10-C11-N12 57°; C10-C11-N12-H28 57°; C10-C13-C14-F15 49°; C13-C17-N18-N19 -142°; C2 on C3 axial; C4 on C3 equatorial; C11 on C10 equatorial; C14 on C13 equatorial; N18 on C17 axial,1.71

C#C[C@]1(C(F)(F)F)CC[C@@H](CN)[C@@H](C(F)F)[C@H]1NN

conformer,shape,relative energy (kcal/mol)
1,C2-C3-C4-F5 -169°; C9-C10-C11-N12 -70°; C10-C11-N12-H28 -70°; C10-C13-C14-F15 -59°; C13-C17-N18-N19 -68°; C2 on C3 axial; C4 on C3 equatorial; C11 on C10 axial; C14 on C13 equatorial; N18 on C17 axial,0.00
2,C2-C3-C4-F5 -170°; C9-C10-C11-N12 -66°; C10-C11-N12-H28 -161°; C10-C13-C14-F15 -63°; C13-C17-N18-N19 -62°; C2 on C3 axial; C4 on C3 equatorial; C11 on C10 axial; C14 on C13 equatorial; N18 on C17 axial,1.33
3,C2-C3-C4-F5 72°; C9-C10-C11-N12 -66°; C10-C11-N12-H28 -72°; C10-C13-C14-F15 53°; C13-C17-N18-N19 -88°; C2 on C3 axial; C4 on C3 equatorial; C11 on C10 axial; C14 on C13 equatorial; N18 on C17 axial,3.44
4,C2-C3-C4-F5 -66°; C9-C10-C11-N12 -178°; C10-C11-N12-H28 159°; C10-C13-C14-F15 -99°; C13-C17-N18-N19 -71°; C2 on C3 equatorial; C4 on C3 axial; C11 on C10 equatorial; C14 on C13 axial; N18 on C17 equatorial,4.23
5,C2-C3-C4-F5 -175°; C9-C10-C11-N12 -173°; C10-C11-N12-H28 162°; C10-C13-C14-F15 159°; C13-C17-N18-N19 -150°; C2 on C3 equatorial; C4 on C3 axial; C11 on C10 equatorial; C14 on C13 axial; N18 on C17 equatorial,5.32

C#C[C@]1(C(F)(F)F)CC[C@H]2CN[C@H]3NCCC[C@@]231

conformer,shape,relative energy (kcal/mol)
1,C2-C3-C4-F5 64°; N12 on C13 axial; C3 on C18 axial; C10 on C18 equatorial,0.00
2,C2-C3-C4-F5 -56°; N12 on C13 axial; C3 on C18 axial; C10 on C18 equatorial,1.25

C#C[C@]1(C(F)(F)F)CC[C@H]2CN[C@@H]3NCCC[C@]231

conformer,shape,relative energy (kcal/mol)
1,C2-C3-C4-F5 63°; N12 on C13 axial; C3 on C18 axial; C10 on C18 equatorial,0.00
2,C2-C3-C4-F5 69°; N12 on C13 equatorial; C3 on C18 equatorial; C10 on C18 axial,0.18
3,C2-C3-C4-F5 63°; N12 on C13 axial; C3 on C18 axial; C10 on C18 equatorial,0.40
4,C2-C3-C4-F5 -174°,2.50
5,C2-C3-C4-F5 -55°,2.51